Interaction energies (calculated, isolated molecules, molecules kept rigid in the shapes that they have in contact, zero with the same shapes far apart, from a machine-learned potential, ±0.4 kJ/mol):

**C#CC=C=C and c1ccccc1, C···C**

distance (Å): interaction energy (kJ/mol)
2.99: -7
3.19: -14
3.39: -16
3.59: -15
3.79: -13
4.09: -10
4.39: -7
4.89: -4
5.39: -2
6.39: -1
7.39: 0
9.39: 0

**C=CC/C=N/C and O, N···H**

1.54: -12
1.74: -29
1.94: -32
2.14: -30
2.34: -26
2.64: -20
2.94: -14
3.44: -8
3.94: -5
4.94: -2
5.94: -1
7.94: 0

**CSC[SiH3] and Cl, S···H**

1.83: -11
2.03: -25
2.23: -28
2.43: -27
2.63: -23
2.93: -17
3.23: -12
3.73: -7
4.23: -4
5.23: -2
6.23: -1
8.23: 0

**O[C@@H]([SiH3])CCl and Cc1ccccc1, Cl···C**

3.18: -14
3.38: -21
3.58: -23
3.78: -22
3.98: -20
4.28: -16
4.58: -12
5.08: -7
5.58: -5
6.58: -2
7.58: -1
9.58: 0

**CO[C@@H]1CN1 and CNC(C)=O, N···H**

1.67: -17
1.87: -32
2.07: -36
2.27: -34
2.47: -30
2.77: -23
3.07: -18
3.57: -11
4.07: -8
5.07: -4
6.07: -2
8.07: -1

**CO and O=C=O, O···C**

2.30: -4
2.50: -13
2.70: -15
2.90: -14
3.10: -12
3.40: -9
3.70: -6
4.20: -4
4.70: -2
5.70: -1
6.70: 0
8.70: 0